# Calculated tautomeric equilibria (gas phase, 298.15 K, ±0.4 kcal/mol)

tautomer A,tautomer B,ΔH (A to B) (kcal/mol),ΔG (A to B) (kcal/mol)
O=C(NCCO)OCC1CC1,OCCN=C(O)OCC1CC1,18.4,18.3
O=C(NCCO)OCCc1ccccc1,OCCN=C(O)OCCc1ccccc1,19.9,19.6
O=C(NCCO)OCCl,OCCN=C(O)OCCl,16.9,17.2
O=C(NCCO)OCF,OCCN=C(O)OCF,18.1,18.7
O=C(NCCO)OCS,OCCN=C(O)OCS,20.2,20.7
O=C(NCCc1ccccc1)OCBr,OC(=NCCc1ccccc1)OCBr,20.9,21.6